Bond dissociation enthalpies, calculated (isolated molecules, 298.15 K, ±2 kJ/mol)

**O=[N+]([O-])C1CCN(CO)C1**

| bond | radicals formed | bond dissociation enthalpy (kJ/mol) |
| --- | --- | --- |
| C-N | O=[N+]([O-])C1CC[N]C1 + [CH2]O | 332 |
| C-O | [CH2]N1CCC([N+](=O)[O-])C1 + [OH] (hydroxyl radical) | 380 |
| C-H | O=[N+]([O-])[C]1CCN(CO)C1 + [H] (hydrogen atom) | 390 |
| C-H | O=[N+]([O-])C1[CH]CN(CO)C1 + [H] (hydrogen atom) | 416 |
| C-H | O=[N+]([O-])C1C[CH]N(CO)C1 + [H] (hydrogen atom) | 387 |
| C-H | O=[N+]([O-])C1CCN([CH]O)C1 + [H] (hydrogen atom) | 393 |
| O-H | [O]CN1CCC([N+](=O)[O-])C1 + [H] (hydrogen atom) | 441 |
| C-H | O=[N+]([O-])C1[CH]N(CO)CC1 + [H] (hydrogen atom) | 369 |
| C-N | O=[N+][O-] + OCN1C[CH]CC1 | 252 |

**[N-]=[N+]=Cc1ncccc1C(=O)O**

| bond | radicals formed | bond dissociation enthalpy (kJ/mol) |
| --- | --- | --- |
| C-C | [CH]=[N+]=[N-] + O=C(O)c1[c]nccc1 | 433 |
| C-C | [N-]=[N+]=Cc1[c]cccn1 + O=[C]O | 448 |
| C-O | [N-]=[N+]=Cc1ncccc1[C]=O + [OH] (hydroxyl radical) | 454 |
| C-H | [N-]=[N+]=[C]c1ncccc1C(=O)O + [H] (hydrogen atom) | 433 |
| C-H | [N-]=[N+]=Cc1n[c]ccc1C(=O)O + [H] (hydrogen atom) | 448 |
| C-H | [N-]=[N+]=Cc1nc[c]cc1C(=O)O + [H] (hydrogen atom) | 479 |
| C-H | [N-]=[N+]=Cc1ncc[c]c1C(=O)O + [H] (hydrogen atom) | 473 |
| O-H | [N-]=[N+]=Cc1ncccc1C([O])=O + [H] (hydrogen atom) | 460 |

**CCc1cc2cccc(CO)c2[nH]1**

| bond | radicals formed | bond dissociation enthalpy (kJ/mol) |
| --- | --- | --- |
| C-C | [CH3] (methyl radical) + [CH2]c1cc2cccc(CO)c2[nH]1 | 313 |
| C-C | [CH2]C (ethyl radical) + OCc1cccc2c[c][nH]c12 | 461 |
| C-C | CCc1cc2ccc[c]c2[nH]1 + [CH2]O | 430 |
| C-O | [CH2]c1cccc2cc(CC)[nH]c12 + [OH] (hydroxyl radical) | 347 |
| C-H | [CH2]Cc1cc2cccc(CO)c2[nH]1 + [H] (hydrogen atom) | 425 |
| C-H | C[CH]c1cc2cccc(CO)c2[nH]1 + [H] (hydrogen atom) | 356 |
| C-H | CCc1[c]c2cccc(CO)c2[nH]1 + [H] (hydrogen atom) | 500 |
| C-H | CCc1cc2[c]ccc(CO)c2[nH]1 + [H] (hydrogen atom) | 473 |
| C-H | CCc1cc2c[c]cc(CO)c2[nH]1 + [H] (hydrogen atom) | 473 |
| C-H | CCc1cc2cc[c]c(CO)c2[nH]1 + [H] (hydrogen atom) | 473 |
| C-H | CCc1cc2cccc([CH]O)c2[nH]1 + [H] (hydrogen atom) | 351 |
| O-H | CCc1cc2cccc(C[O])c2[nH]1 + [H] (hydrogen atom) | 440 |
| N-H | CCC1=Cc2cccc(CO)c2[N]1 + [H] (hydrogen atom) | 392 |

**C=C(S)C1CC1**

| bond | radicals formed | bond dissociation enthalpy (kJ/mol) |
| --- | --- | --- |
| C-S | C=[C]C1CC1 + [SH] (sulfanyl radical) | 351 |
| C-C | C=[C]S + [CH]1CC1 | 441 |
| C-H | [CH]=C(S)C1CC1 + [H] (hydrogen atom) | 467 |
| S-H | C=C([S])C1CC1 + [H] (hydrogen atom) | 341 |
| C-H | C=C(S)[C]1CC1 + [H] (hydrogen atom) | 405 |
| C-H | C=C(S)C1[CH]C1 + [H] (hydrogen atom) | 456 |

**O=C(CCl)c1cccc(F)c1**

| bond | radicals formed | bond dissociation enthalpy (kJ/mol) |
| --- | --- | --- |
| C-C | O=[C]c1cccc(F)c1 + [CH2]Cl | 333 |
| C-Cl | [CH2]C(=O)c1cccc(F)c1 + [Cl] (chlorine atom) | 315 |
| C-C | O=[C]CCl + Fc1c[c]ccc1 | 406 |
| C-F | O=C(CCl)c1c[c]ccc1 + [F] (fluorine atom) | 528 |
| C-H | O=C([CH]Cl)c1cccc(F)c1 + [H] (hydrogen atom) | 377 |
| C-H | O=C(CCl)c1[c]ccc(F)c1 + [H] (hydrogen atom) | 473 |
| C-H | O=C(CCl)c1c[c]cc(F)c1 + [H] (hydrogen atom) | 474 |
| C-H | O=C(CCl)c1cc[c]c(F)c1 + [H] (hydrogen atom) | 483 |
| C-H | O=C(CCl)c1[c]c(F)ccc1 + [H] (hydrogen atom) | 481 |

**N#CC=CC(C=O)c1ccc(C#N)cc1**

| bond | radicals formed | bond dissociation enthalpy (kJ/mol) |
| --- | --- | --- |
| C-C | [C]#N + [CH]=CC(C=O)c1ccc(C#N)cc1 | 558 |
| C-C | [CH]=CC#N + N#Cc1ccc([CH]C=O)cc1 | 358 |
| C-C | N#CC=C[CH]c1ccc(C#N)cc1 + [CH]=O (formyl radical) | 243 |
| C-C | N#CC=C[CH]C=O + N#Cc1cc[c]cc1 | 341 |
| C-C | N#CC=CC(C=O)c1cc[c]cc1 + [C]#N | 557 |
| C-H | N#C[C]=CC(C=O)c1ccc(C#N)cc1 + [H] (hydrogen atom) | 453 |
| C-H | N#CC=[C]C(C=O)c1ccc(C#N)cc1 + [H] (hydrogen atom) | 469 |
| C-H | N#CC=C[C](C=O)c1ccc(C#N)cc1 + [H] (hydrogen atom) | 321 |
| C-H | N#CC=CC([C]=O)c1ccc(C#N)cc1 + [H] (hydrogen atom) | 380 |
| C-H | N#CC=CC(C=O)c1[c]cc(C#N)cc1 + [H] (hydrogen atom) | 479 |
| C-H | N#CC=CC(C=O)c1c[c]c(C#N)cc1 + [H] (hydrogen atom) | 480 |